**Enthalpies of isomers of C11H14F3NO2 (computed, gas phase, 298.15 K, ±3 kJ/mol)**

isomer,relative enthalpy (kJ/mol)
COc1ccc(C[C@@H](CN)OC(F)(F)F)cc1,0
NCCOCOCc1ccc(C(F)(F)F)cc1,41